**Isomers (computed, gas phase, 298.15 K)**

C5H11NOSi (±0.8 kJ/mol):

isomer: ΔH relative to the lowest isomer listed (kJ/mol)
C=C[C@@H](O)N/C=C/[SiH3]: 0
C=C[C@@H](O)N/C=C\[SiH3]: 7

C15H25NO3 (±1.2 kJ/mol):

O=C(O)[C@@H]1CN[C@]2(COC3CCCC3)CCCC[C@H]12: 0
O=C(O)[C@@H]1CN[C@@]2(COC3CCCC3)CCCC[C@@H]12: 6
O=C(O)[C@@H]1CN[C@]2(COC3CCCC3)CCCC[C@@H]12: 16
O=C(O)[C@@H]1CN[C@@]2(COC3CCCC3)CCCC[C@H]12: 19

C11H11NO (±1 kJ/mol):

NC(=O)/C=C/C=C/c1ccccc1: 0
NC(=O)/C=C\C=C\c1ccccc1: 4
NC(=O)/C=C/C=C\c1ccccc1: 11
NC(=O)/C=C\C=C/c1ccccc1: 18

C5H9ClO3S (±0.8 kJ/mol):

C[S@@](=O)[C@H](CCCl)C(=O)O: 0
C[S@@](=O)[C@@H](CCCl)C(=O)O: 4

C10H10N2O2 (±3 kJ/mol):

NCc1cc2cccc(C(=O)O)c2[nH]1: 0
N#CCN(Cc1ccccc1)C(=O)O: 69
CC#CN(C(=O)O)c1ccc(N)cc1: 210
CCc1ccc2c([N+](=O)[O-])c[nH]c2c1: 328
N#CCCCc1ccc([N+](=O)[O-])cc1: 361
CC[C@@H](C#N)c1ccc([N+](=O)[O-])cc1: 368
N#CCC[C@@H](N=O)Oc1ccccc1: 374
N[C@@H]1[C@@H]2[C@@H](c3ccc([N+](=O)[O-])cc3)[C@H]12: 561

C6H5F3N2O3 (±3 kJ/mol):

CC(=O)Oc1cc(OC(F)(F)F)n[nH]1: 0
COC(=O)c1cc(OC(F)(F)F)[nH]n1: 14
O=C(NOC(F)(F)F)Nc1ccco1: 107